Computed enthalpies of isomers (isolated molecules, 298.15 K)

C8H14N2O2S (±1 kJ/mol):

| isomer | ΔH relative to the lowest isomer listed (kJ/mol) |
| --- | --- |
| O=C(O)NC[C@@]12CC[C@@H]1CNCS2 | 0 |
| O=C(O)NC[C@@]12CC[C@H]1CNCS2 | 51 |

C5H7FN2OS (±1.9 kJ/mol):

| isomer | ΔH relative to the lowest isomer listed (kJ/mol) |
| --- | --- |
| CC(C)Oc1nsnc1F | 0 |
| CSCOc1n[nH]cc1F | 108 |

C12H10N4O4 (±4 kJ/mol):

| isomer | ΔH relative to the lowest isomer listed (kJ/mol) |
| --- | --- |
| CC(=O)n1cnnc1OC(=O)N1COc2ccccc21 | 0 |
| O=Cc1nc(O)cnc1[C@@H](/C=N/O)Oc1ccccn1 | 157 |
| O=C(Cc1cc2[nH]ccc2cc1O)c1nnc(NO)o1 | 165 |
| O=[N+]([O-])c1c(/C=N/c2ccnc(O)n2)cccc1CO | 224 |
| O=C(Oc1ccccc1)c1n[nH]c2c1N[C@@H]([N+](=O)[O-])C2 | 275 |
| COC(=O)/C(=C\c1ccc(/C=N/O)cn1)c1conn1 | 297 |
| C#Cc1cc(NC(=O)[C@@H](O)c2cnoc2)cn1/C=N/O | 411 |
| Cc1cc2nccc(OC[N+](=O)[O-])c2cc1N(O)C#N | 436 |
| C#Cc1cc([N+](=O)[O-])c2nnn(CC(C)=O)c2c1OC | 517 |

C14H18BrN3O3S2 (±1.4 kJ/mol):

| isomer | ΔH relative to the lowest isomer listed (kJ/mol) |
| --- | --- |
| C#C[C@]1(S(C)(=O)=O)[C@@H](Oc2cc(N(C)C)cnn2)CCS[C@@H]1Br | 0 |
| C#C[C@@]1(S(C)(=O)=O)[C@@H](Oc2cc(N(C)C)cnn2)CCS[C@@H]1Br | 3 |
| C#C[C@@]1(S(C)(=O)=O)[C@@H](Oc2cc(N(C)C)cnn2)CCS[C@H]1Br | 18 |
| C#C[C@@]1(S(C)(=O)=O)[C@H](Oc2cc(N(C)C)cnn2)CCS[C@@H]1Br | 27 |

C13H18ClN3O2 (±1.2 kJ/mol):

| isomer | ΔH relative to the lowest isomer listed (kJ/mol) |
| --- | --- |
| CCO[C@@](O)(Cc1cnccc1Cl)[C@@H]1N[C@H]2C[C@H]2N1 | 0 |
| CCO[C@@](O)(Cc1cnccc1Cl)[C@H]1N[C@H]2C[C@H]2N1 | 6 |

C7H9ClO2 (±1.9 kJ/mol):

| isomer | ΔH relative to the lowest isomer listed (kJ/mol) |
| --- | --- |
| C=CCC(=O)CCC(=O)Cl | 0 |
| CC(=O)C/C=C/C(=O)CCl | 28 |
| C#CC[C@@H](C)OC(=O)CCl | 104 |
| C#CCCC(=O)[C@@H](O)CCl | 136 |

C13H14NOP (±3 kJ/mol):

| isomer | ΔH relative to the lowest isomer listed (kJ/mol) |
| --- | --- |
| Nc1ccc([P@@H]COc2ccccc2)cc1 | 0 |
| COc1ccc([P@@H]Cc2ccncc2)cc1 | 10 |
| CP(C)[C@@H](C=O)/C=C/c1ccc(C#N)cc1 | 19 |
| CP(C)/C=C\[C@@H](C=O)c1ccc(C#N)cc1 | 40 |

C17H18Br2N2O2S (±1.4 kJ/mol):

| isomer | ΔH relative to the lowest isomer listed (kJ/mol) |
| --- | --- |
| O=C(Nc1cc(Br)nc(Br)c1)[C@@H]1CCCC[C@@H](Oc2ccsc2)C1 | 0 |
| O=C(Nc1cc(Br)nc(Br)c1)[C@@H]1CCCC[C@H](Oc2ccsc2)C1 | 11 |